# Bond dissociation enthalpy by substituent, calculated (gas phase, 298.15 K, machine-learned potential, ±0.6 kcal/mol)

| substituent | molecule | product | bond dissociation enthalpy (kcal/mol) |
| --- | --- | --- | --- |
| H | CC(=O)Nc1cccc(C(C)C)c1 | C[C]=O + CC(C)c1cccc([NH])c1 | 83.0 |
| tert-butyl | CC(C)c1cccc(NC(=O)CC(C)(C)C)c1 | CC(C)c1cccc([NH])c1 + CC(C)(C)C[C]=O | 83.0 |
| methyl | CCC(=O)Nc1cccc(C(C)C)c1 | CC[C]=O + CC(C)c1cccc([NH])c1 | 83.1 |
| ethyl | CCCC(=O)Nc1cccc(C(C)C)c1 | CCC[C]=O + CC(C)c1cccc([NH])c1 | 83.2 |
| isopropyl | CC(C)CC(=O)Nc1cccc(C(C)C)c1 | CC(C)C[C]=O + CC(C)c1cccc([NH])c1 | 83.6 |
| cyclopropyl | CC(C)c1cccc(NC(=O)CC2CC2)c1 | CC(C)c1cccc([NH])c1 + O=[C]CC1CC1 | 84.0 |
| vinyl | C=CCC(=O)Nc1cccc(C(C)C)c1 | C=CC[C]=O + CC(C)c1cccc([NH])c1 | 84.2 |
| bromo | CC(C)c1cccc(NC(=O)CBr)c1 | CC(C)c1cccc([NH])c1 + O=[C]CBr | 84.6 |
| trifluoromethyl | CC(C)c1cccc(NC(=O)CC(F)(F)F)c1 | CC(C)c1cccc([NH])c1 + O=[C]CC(F)(F)F | 84.9 |
| hydroxymethyl | CC(C)c1cccc(NC(=O)CCO)c1 | CC(C)c1cccc([NH])c1 + O=[C]CCO | 85.0 |
| acetoxy | CC(=O)OCC(=O)Nc1cccc(C(C)C)c1 | CC(=O)OC[C]=O + CC(C)c1cccc([NH])c1 | 85.1 |
| mercapto | CC(C)c1cccc(NC(=O)CS)c1 | CC(C)c1cccc([NH])c1 + O=[C]CS | 85.2 |
| amino | CC(C)c1cccc(NC(=O)CN)c1 | CC(C)c1cccc([NH])c1 + NC[C]=O | 85.3 |
| chloro | CC(C)c1cccc(NC(=O)CCl)c1 | CC(C)c1cccc([NH])c1 + O=[C]CCl | 85.7 |
| aminomethyl | CC(C)c1cccc(NC(=O)CCN)c1 | CC(C)c1cccc([NH])c1 + NCC[C]=O | 85.8 |
| hydroxy | CC(C)c1cccc(NC(=O)CO)c1 | CC(C)c1cccc([NH])c1 + O=[C]CO | 85.8 |
| dimethylamino | CC(C)c1cccc(NC(=O)CN(C)C)c1 | CC(C)c1cccc([NH])c1 + CN(C)C[C]=O | 85.9 |
| methylthio | CSCC(=O)Nc1cccc(C(C)C)c1 | CSC[C]=O + CC(C)c1cccc([NH])c1 | 85.9 |
| formyl | CC(C)c1cccc(NC(=O)CC=O)c1 | CC(C)c1cccc([NH])c1 + O=[C]CC=O | 86.4 |
| acetyl | CC(=O)CC(=O)Nc1cccc(C(C)C)c1 | CC(=O)C[C]=O + CC(C)c1cccc([NH])c1 | 86.5 |
| methoxy | COCC(=O)Nc1cccc(C(C)C)c1 | COC[C]=O + CC(C)c1cccc([NH])c1 | 86.5 |
| ethynyl | C#CCC(=O)Nc1cccc(C(C)C)c1 | C#CC[C]=O + CC(C)c1cccc([NH])c1 | 86.8 |
| carbamoyl | CC(C)c1cccc(NC(=O)CC(N)=O)c1 | CC(C)c1cccc([NH])c1 + NC(=O)C[C]=O | 86.8 |
| nitro | CC(C)c1cccc(NC(=O)C[N+](=O)[O-])c1 | CC(C)c1cccc([NH])c1 + O=[C]C[N+](=O)[O-] | 87.0 |
| methoxycarbonyl | COC(=O)CC(=O)Nc1cccc(C(C)C)c1 | COC(=O)C[C]=O + CC(C)c1cccc([NH])c1 | 87.2 |
| carboxy | CC(C)c1cccc(NC(=O)CC(=O)O)c1 | CC(C)c1cccc([NH])c1 + O=[C]CC(=O)O | 87.3 |
| fluoro | CC(C)c1cccc(NC(=O)CF)c1 | CC(C)c1cccc([NH])c1 + O=[C]CF | 87.3 |
| cyano | CC(C)c1cccc(NC(=O)CC#N)c1 | CC(C)c1cccc([NH])c1 + N#CC[C]=O | 87.6 |
| acetamido | CC(=O)NCC(=O)Nc1cccc(C(C)C)c1 | CC(=O)NC[C]=O + CC(C)c1cccc([NH])c1 | 87.7 |
| methylsulfonyl | CC(C)c1cccc(NC(=O)CS(C)(=O)=O)c1 | CC(C)c1cccc([NH])c1 + CS(=O)(=O)C[C]=O | 89.0 |